## Vibrations, computed (isolated molecules, harmonic)

### CO[C@@H](Cc1cccc2cc(Cl)[nH]c12)C[C@@H]1CCCS[C@H](C)O1, C18H24ClNO2S

Frequencies (harmonic, cm-1): 8, 27, 41, 57, 68, 95, 100, 124, 145, 157, 167, 184, 194, 223, 234, 249, 267, 272, 283, 293, 309, 323, 335, 357, 378, 401, 443, 466, 481, 491, 507, 518, 535, 545, 566, 599, 612, 643, 649, 691, 703, 740, 758, 777, 811, 814, 838, 856, 862, 879, 896, 908, 916, 953, 965, 972, 991, 1006, 1013, 1040, 1055, 1074, 1088, 1094, 1115, 1130, 1134, 1139, 1142, 1151, 1177, 1182, 1188, 1215, 1220, 1234, 1240, 1267, 1278, 1287, 1297, 1314, 1320, 1331, 1343, 1349, 1354, 1376, 1380, 1393, 1398, 1400, 1410, 1414, 1420, 1447, 1456, 1466, 1471, 1476, 1481, 1486, 1487, 1488, 1495, 1499, 1526, 1528, 1562, 1639, 1658, 2977, 3011, 3017, 3020, 3024, 3033, 3038, 3040, 3053, 3065, 3076, 3080, 3086, 3094, 3110, 3110, 3118, 3135, 3140, 3165, 3184, 3200, 3269, 3578
Zero-point energy: 1037.3 kJ/mol
Entropy at 298.15 K (vibrations below 60 cm^-1 counted as 60): 642.8 J/(mol K)
Rotational constants (GHz): 0.254, 0.222, 0.205

### NC[C@@H]1C[C@@H]2CC[C@@](N)(CNc3cccnc3S)[C@H](/C=N\O)[C@H]12, C16H25N5OS

Frequencies (harmonic, cm-1): 22, 26, 31, 52, 72, 106, 119, 134, 136, 174, 192, 201, 211, 228, 235, 244, 250, 265, 284, 300, 320, 335, 350, 354, 381, 401, 417, 430, 441, 451, 465, 498, 532, 555, 567, 572, 612, 618, 651, 696, 716, 744, 752, 769, 794, 804, 807, 837, 849, 876, 882, 890, 916, 918, 929, 932, 962, 975, 982, 993, 1003, 1021, 1033, 1045, 1069, 1080, 1085, 1086, 1109, 1116, 1123, 1132, 1142, 1161, 1170, 1182, 1212, 1226, 1235, 1239, 1245, 1266, 1278, 1285, 1294, 1303, 1321, 1332, 1338, 1340, 1347, 1352, 1372, 1379, 1384, 1398, 1402, 1406, 1412, 1426, 1449, 1484, 1486, 1489, 1497, 1498, 1506, 1543, 1612, 1624, 1653, 1655, 1700, 2668, 2970, 3008, 3022, 3036, 3045, 3047, 3050, 3052, 3058, 3059, 3103, 3113, 3132, 3136, 3150, 3186, 3198, 3211, 3484, 3489, 3568, 3574, 3575, 3845
Zero-point energy: 1074.1 kJ/mol
Entropy at 298.15 K (vibrations below 60 cm^-1 counted as 60): 642.3 J/(mol K)
Rotational constants (GHz): 0.379, 0.146, 0.135

### NC[C@@H]1C[C@@H]2CC[C@](N)(CNc3cccnc3S)[C@@H](/C=N/O)[C@H]12, C16H25N5OS

Frequencies (harmonic, cm-1): 20, 31, 34, 50, 70, 91, 94, 116, 127, 162, 168, 185, 193, 200, 231, 234, 238, 278, 285, 293, 315, 326, 337, 353, 369, 386, 398, 404, 415, 456, 457, 490, 495, 537, 556, 564, 586, 595, 619, 654, 680, 707, 749, 765, 797, 810, 824, 843, 875, 889, 896, 904, 913, 916, 939, 945, 959, 964, 973, 982, 990, 1008, 1024, 1047, 1062, 1079, 1084, 1087, 1110, 1129, 1137, 1154, 1157, 1159, 1177, 1185, 1209, 1226, 1231, 1234, 1245, 1253, 1269, 1272, 1281, 1290, 1298, 1314, 1320, 1340, 1345, 1358, 1369, 1382, 1388, 1398, 1403, 1411, 1426, 1442, 1447, 1482, 1486, 1491, 1499, 1502, 1514, 1540, 1621, 1623, 1654, 1657, 1693, 2720, 2999, 3011, 3032, 3034, 3035, 3049, 3054, 3056, 3059, 3069, 3082, 3084, 3087, 3108, 3112, 3188, 3199, 3213, 3474, 3495, 3560, 3582, 3583, 3840
Zero-point energy: 1070.5 kJ/mol
Entropy at 298.15 K (vibrations below 60 cm^-1 counted as 60): 655.8 J/(mol K)
Rotational constants (GHz): 0.453, 0.138, 0.111

### COC(=O)c1occc1Cl, C6H5ClO3

Frequencies (harmonic, cm-1): 50, 113, 122, 155, 204, 233, 267, 335, 410, 462, 563, 615, 642, 765, 791, 816, 876, 899, 980, 1052, 1096, 1160, 1186, 1210, 1236, 1241, 1335, 1427, 1479, 1497, 1508, 1533, 1623, 1781, 3067, 3150, 3185, 3274, 3294
Zero-point energy: 272.9 kJ/mol
Entropy at 298.15 K (vibrations below 60 cm^-1 counted as 60): 401.4 J/(mol K)
Rotational constants (GHz): 1.832, 0.900, 0.606